Bonds broken and formed, calculated (isolated molecules, 298.15 K, bond dissociation enthalpies in kJ/mol, ±2 kJ/mol)

C=CC(=O)CCC(=O)O + ClCl -> O=C(O)CCC(=O)C=CCl + Cl
Broken: C-H in C=CC(=O)CCC(=O)O 464.2, Cl-Cl in ClCl 242.0
Formed: C-Cl in O=C(O)CCC(=O)C=CCl 396.1, H-Cl in Cl 431.1
ΔH = 706.2 - 827.2 = -121.0 kJ/mol

C=CC(=O)CCC(C)=O + ClCl -> CC(=O)CCC(=O)C=CCl + Cl
Broken: C-H in C=CC(=O)CCC(C)=O 462.9, Cl-Cl in ClCl 242.0
Formed: C-Cl in CC(=O)CCC(=O)C=CCl 394.8, H-Cl in Cl 431.1
ΔH = 704.9 - 825.9 = -121.0 kJ/mol